Conformers, computed (gas phase, atoms numbered as in the SMILES, hydrogens last, from a machine-learned potential, ±0.4 kJ/mol)

CP(C)[C@@H]1CCC[C@@H]([C@H](O)[C@@H]2C[C@H]3CCCCN[C@H]3CN2)C1

conformer: shape, relative energy (kJ/mol)
1: C1-P2-C4-C5 83°; C7-C8-C9-O10 -64°; C8-C9-O10-H38 -87°; C8-C9-C11-C12 -175°; P2 on C4 equatorial; C9 on C8 axial; C9 on C11 equatorial; C14 on C13 axial; N18 on C19 equatorial; hydrogen bond O10-H···N21 2.24 Å, 0.00
2: C1-P2-C4-C5 -56°; C7-C8-C9-O10 73°; C8-C9-O10-H38 -115°; C8-C9-C11-C12 -148°; P2 on C4 equatorial; C9 on C8 axial; C9 on C11 equatorial; C14 on C13 axial; N18 on C19 equatorial; hydrogen bond O10-H···N21 1.97 Å, 14.11
3: C1-P2-C4-C5 84°; C7-C8-C9-O10 -67°; C8-C9-O10-H38 60°; C8-C9-C11-C12 177°; P2 on C4 equatorial; C9 on C8 axial; C9 on C11 equatorial; C14 on C13 axial; N18 on C19 equatorial, 18.74
4: C1-P2-C4-C5 60°; C7-C8-C9-O10 -58°; C8-C9-O10-H38 -180°; C8-C9-C11-C12 -105°, 20.71
5: C1-P2-C4-C5 -68°; C7-C8-C9-O10 -158°; C8-C9-O10-H38 58°; C8-C9-C11-C12 -70°; P2 on C4 equatorial; C9 on C8 axial; C9 on C11 equatorial; C14 on C13 axial; N18 on C19 equatorial, 21.49

CP(C)[C@@H]1CCC[C@H]([C@@H](O)[C@@H]2C[C@@H]3CCCCN[C@H]3CN2)C1

1: C1-P2-C4-C5 -73°; C7-C8-C9-O10 -65°; C8-C9-O10-H38 109°; C8-C9-C11-C12 44°; P2 on C4 equatorial; C9 on C8 equatorial; C9 on C11 equatorial; C14 on C13 equatorial; N18 on C19 equatorial; hydrogen bond O10-H···N21 2.03 Å, 0.00
2: C1-P2-C4-C5 49°; C7-C8-C9-O10 59°; C8-C9-O10-H38 53°; C8-C9-C11-C12 -59°; P2 on C4 equatorial; C9 on C8 equatorial; C9 on C11 equatorial; C14 on C13 equatorial; N18 on C19 equatorial, 1.82
3: C1-P2-C4-C5 45°; C7-C8-C9-O10 -64°; C8-C9-O10-H38 -62°; C8-C9-C11-C12 176°; P2 on C4 equatorial; C9 on C8 equatorial; C9 on C11 equatorial; C14 on C13 equatorial; N18 on C19 equatorial, 3.07
4: C1-P2-C4-C5 48°; C7-C8-C9-O10 -65°; C8-C9-O10-H38 108°; C8-C9-C11-C12 44°; P2 on C4 equatorial; C9 on C8 equatorial; C9 on C11 equatorial; C14 on C13 equatorial; N18 on C19 equatorial; hydrogen bond O10-H···N21 2.03 Å, 3.08
5: C1-P2-C4-C5 -179°; C7-C8-C9-O10 -68°; C8-C9-O10-H38 59°; C8-C9-C11-C12 174°; P2 on C4 equatorial; C9 on C8 equatorial; C9 on C11 equatorial; C14 on C13 equatorial; N18 on C19 equatorial, 4.74

CP(C)[C@@H]1CCC[C@H](CCO)CC1

1: C1-P2-C4-C5 -68°; C7-C8-C9-C10 179°; C8-C9-C10-O11 -58°; C9-C10-O11-H32 -178°, 0.00
2: C1-P2-C4-C5 -55°; C7-C8-C9-C10 178°; C8-C9-C10-O11 -57°; C9-C10-O11-H32 -180°, 3.92
3: C1-P2-C4-C5 170°; C7-C8-C9-C10 169°; C8-C9-C10-O11 -61°; C9-C10-O11-H32 -178°, 4.13
4: C1-P2-C4-C5 -74°; C7-C8-C9-C10 -63°; C8-C9-C10-O11 -176°; C9-C10-O11-H32 -60°, 4.28
5: C1-P2-C4-C5 43°; C7-C8-C9-C10 61°; C8-C9-C10-O11 56°; C9-C10-O11-H32 177°, 4.37

CP(C)[C@@H]1CCC[C@@H](S(=O)(=O)[C@@H]2Cc3c[nH]cc3CO2)C1

1: C1-P2-C4-C5 -74°; C7-C8-S9-O10 91°; C8-S9-C12-C13 74°; P2 on C4 axial; S9 on C8 equatorial, 0.00
2: C1-P2-C4-C5 -174°; C7-C8-S9-O10 79°; C8-S9-C12-C13 62°; P2 on C4 axial; S9 on C8 equatorial, 0.65
3: C1-P2-C4-C5 -170°; C7-C8-S9-O10 165°; C8-S9-C12-C13 177°; P2 on C4 axial; S9 on C8 equatorial, 2.34
4: C1-P2-C4-C5 -171°; C7-C8-S9-O10 -175°; C8-S9-C12-C13 92°; P2 on C4 axial; S9 on C8 equatorial, 3.06
5: C1-P2-C4-C5 -73°; C7-C8-S9-O10 -61°; C8-S9-C12-C13 -175°; P2 on C4 axial; S9 on C8 equatorial, 4.55

CP(C)[C@@H]1CCC[C@H](S)[C@@]1(Cl)SC(N)=O

1: C1-P2-C4-C5 -75°; C7-C8-S9-H30 -53°; C8-C10-S12-C13 67°; C10-S12-C13-N14 176°; S12-C13-N14-H31 -174°; P2 on C4 equatorial; S9 on C8 equatorial; Cl11 on C10 axial; S12 on C10 equatorial, 0.00
2: C1-P2-C4-C5 -132°; C7-C8-S9-H30 -59°; C8-C10-S12-C13 61°; C10-S12-C13-N14 -180°; S12-C13-N14-H31 18°; P2 on C4 equatorial; S9 on C8 equatorial; Cl11 on C10 axial; S12 on C10 equatorial, 1.44
3: C1-P2-C4-C5 -133°; C7-C8-S9-H30 44°; C8-C10-S12-C13 58°; C10-S12-C13-N14 -173°; S12-C13-N14-H31 173°; P2 on C4 equatorial; S9 on C8 equatorial; Cl11 on C10 axial; S12 on C10 equatorial, 7.77

CP(C)[C@@H]1CCC[C@@H]([N+](=O)[O-])[C@H]1F

1: C1-P2-C4-C5 -169°; C7-C8-N9-O10 -177°; P2 on C4 axial; N9 on C8 equatorial; F13 on C12 axial, 0.00
2: C1-P2-C4-C5 -160°; C7-C8-N9-O10 72°; P2 on C4 equatorial; N9 on C8 axial; F13 on C12 equatorial, 6.91
3: C1-P2-C4-C5 -165°; C7-C8-N9-O10 70°; P2 on C4 equatorial; N9 on C8 axial; F13 on C12 equatorial, 11.30
4: C1-P2-C4-C5 99°; C7-C8-N9-O10 -175°; P2 on C4 axial; N9 on C8 equatorial; F13 on C12 axial, 12.22
5: C1-P2-C4-C5 -71°; C7-C8-N9-O10 3°; P2 on C4 axial; N9 on C8 equatorial; F13 on C12 axial, 13.12